## Computed bonds broken and formed (gas phase, 298.15 K, bond dissociation enthalpies in kJ/mol, from a machine-learned potential, ±3 kJ/mol)

NCC1CC(Cc2ccccc2)CCC1C=O + chlorine, ClCl → hydrogen chloride, Cl + NCC1CC(Cc2ccc(Cl)cc2)CCC1C=O; broken H-C in NCC1CC(Cc2ccccc2)CCC1C=O 477.0, Cl-Cl in chlorine, ClCl 242.0; formed H-Cl in hydrogen chloride, Cl 431.1, C-Cl in NCC1CC(Cc2ccc(Cl)cc2)CCC1C=O 410.2; ΔH 719.0 - 841.3 = -122.3 kJ/mol